## Tautomers (computed, isolated molecules, 298.15 K, ±0.3 to 1 kcal/mol)

| tautomer A | tautomer B | ΔH (A to B) (kcal/mol) | ΔG (A to B) (kcal/mol) |
| --- | --- | --- | --- |
| N#CCCC(=N)OCC(=O)O | N#CCCC(=N)OC=C(O)O | 24.8 | 25.5 |
| O=C(O)CCCC(Br)c1ccccc1 | OC(O)=CCCC(Br)c1ccccc1 | 22.8 | 23.3 |
| C(=Nc1cccc2cnncc12)C1CCCC1 | C(Nc1cccc2cnncc12)=C1CCCC1 | 1.0 | 1.2 |
| C(=Nc1cccc2cnncc12)C1CCCC1 | C(N=c1cccc2cn[nH]cc1-2)=C1CCCC1 | 16.5 | 16.5 |
| CCOc1cc(CN)oc1S(=O)(=O)Nc1nc(S(N)(=O)=O)n[nH]1 | CCOc1cc(CN)oc1S(=O)(=O)N=c1[nH]nc(S(N)(=O)=O)[nH]1 | 5.6 | 5.8 |
| CCOc1cc(CN)oc1S(=O)(=O)Nc1nc(S(N)(=O)=O)n[nH]1 | CCOc1cc(CN)oc1S(=O)(=O)Nc1n[nH]c(S(N)(=O)=O)n1 | 4.7 | 3.8 |
| CCOc1cc(CN)oc1S(=O)(=O)Nc1nc(S(N)(=O)=O)n[nH]1 | CCOc1cc(CN)oc1S(=O)(=O)N=c1nc(S(N)(=O)=O)[nH][nH]1 | 20.9 | 20.6 |
| NCCC(=O)C(=O)Cc1ccc(N)cc1 | N=C1C=CC(C=C(O)C(=O)CCN)=CC1 | 26.0 | 26.3 |
| NCCC(=O)C(=O)Cc1ccc(N)cc1 | N=C1C=CC(=CC(=O)C(O)=CCN)CC1 | 28.1 | 28.2 |
| NCCC(=O)C(=O)Cc1ccc(N)cc1 | N=C1C=CC(=CC(=O)C(=O)CCN)CC1 | 25.3 | 25.4 |
| NCCC(=O)C(=O)Cc1ccc(N)cc1 | N=C1C=CC(=CC(O)C(O)=CCN)C=C1 | 35.6 | 36.3 |
| O=NC(CF)CC(=O)O | ON=C(C=C(O)O)CF | -4.0 | -2.9 |
| O=NC(CF)CC(=O)O | O=C(O)CC(CF)=NO | -17.3 | -16.8 |
| O=NC(CF)CC(=O)O | O=C(O)C=C(CF)NO | -9.1 | -8.0 |
| O=NC(CF)CC(=O)O | O=NC(C=C(O)O)CF | 20.4 | 21.4 |
| C#CN1CCC(C(=O)OC)CC1 | C#CN1CCC(=C(O)OC)CC1 | 27.0 | 26.3 |
| COC(=O)C1CCCC(Cc2ccccc2)N1 | COC(O)=C1CCCC(Cc2ccccc2)N1 | 24.4 | 23.9 |
| N#CC1CC(C(=O)O)CCC1=O | N#CC1=C(O)CCC(C(=O)O)C1 | 1.3 | 1.3 |
| N#CC1CC(C(=O)O)CCC1=O | N#CC1CC(C(=O)O)CC=C1O | 8.5 | 8.5 |
| N#CC1CC(C(=O)O)CCC1=O | N#CC1CC(=C(O)O)CCC1=O | 24.4 | 23.9 |
| N#CC1CC(C(=O)O)CCC1=O | N#CC1CC(=C(O)O)CC=C1O | 32.1 | 32.3 |
| Cc1ncno1 | C=C1N=CNO1 | 33.4 | 34.1 |
| CNc1ccc(NC(=O)NC2CNCC3CCCCC3C2)cc1 | CNc1ccc(N=C(O)NC2CNCC3CCCCC3C2)cc1 | 16.1 | 16.1 |
| CNc1ccc(NC(=O)NC2CNCC3CCCCC3C2)cc1 | CNc1ccc(NC(O)=NC2CNCC3CCCCC3C2)cc1 | 17.9 | 18.0 |
| CC1CC(C(N)=O)C(=O)O1 | CC1CC(C(=N)O)=C(O)O1 | 26.9 | 27.2 |
| CC1CC(C(N)=O)C(=O)O1 | CC1CC(C(N)=O)=C(O)O1 | 12.4 | 12.3 |
| CC1CC(C(N)=O)C(=O)O1 | CC1CC(C(=N)O)C(=O)O1 | 12.9 | 13.3 |
| CC1CC(C(N)=O)C(=O)O1 | CC1CC(=C(N)O)C(=O)O1 | 10.2 | 10.4 |